# Reaction enthalpies from bond strengths, computed (isolated molecules, 298.15 K, bond dissociation enthalpies in kcal/mol, machine-learned potential, ±0.5 kcal/mol)

CCC(=O)Cl + chlorine (ClCl) -> O=C(Cl)CCCl + hydrogen chloride (Cl): ΔH -26.4 kcal/mol
  broken: C-H in CCC(=O)Cl 102.3, Cl-Cl in chlorine (ClCl) 57.8
  formed: C-Cl in O=C(Cl)CCCl 83.5, H-Cl in hydrogen chloride (Cl) 103.0

CC(N)C(=O)OCC=O + ammonia (N) -> CC(N)C(N)=O + O=CCO: ΔH -1.5 kcal/mol
  broken: C-O in CC(N)C(=O)OCC=O 99.6, N-H in ammonia (N) 107.2
  formed: C-N in CC(N)C(N)=O 99.7, O-H in O=CCO 108.6

CCC1CC(F)C(=O)O1 + hydrogen fluoride (F) -> CCF + O=C1OCCC1F: ΔH 15.5 kcal/mol
  broken: C-C in CCC1CC(F)C(=O)O1 90.0, F-H in hydrogen fluoride (F) 136.3
  formed: C-F in CCF 113.1, C-H in O=C1OCCC1F 97.7

S=C=NCCCl + chlorine (ClCl) -> S=C=NCC(Cl)Cl + hydrogen chloride (Cl): ΔH -26.3 kcal/mol
  broken: C-H in S=C=NCCCl 98.2, Cl-Cl in chlorine (ClCl) 57.8
  formed: C-Cl in S=C=NCC(Cl)Cl 79.3, H-Cl in hydrogen chloride (Cl) 103.0